**Reaction enthalpies from bond strengths, computed (isolated molecules, 298.15 K, bond dissociation enthalpies in kJ/mol, ±2 kJ/mol)**

CC(=O)c1ccc(C(C)=O)[nH]1 + ammonia, N → CC(=O)c1ccc(C(N)=O)[nH]1 + methane, C; broken C-C in CC(=O)c1ccc(C(C)=O)[nH]1 366.3, N-H in ammonia, N 448.6; formed C-N in CC(=O)c1ccc(C(N)=O)[nH]1 418.5, C-H in methane, C 438.0; ΔH 814.9 - 856.5 = -41.6 kJ/mol

CC(C)(C)c1ccc(CN)[nH]1 + hydrogen sulfide, S → NCc1ccc(S)[nH]1 + isobutane, CC(C)C; broken C-C in CC(C)(C)c1ccc(CN)[nH]1 448.4, S-H in hydrogen sulfide, S 380.5; formed C-S in NCc1ccc(S)[nH]1 399.8, C-H in isobutane, CC(C)C 404.9; ΔH 828.9 - 804.7 = 24.2 kJ/mol

CC(C)(C)c1ccc(CO)[nH]1 + hydrogen peroxide, OO → OCc1ccc(O)[nH]1 + tert-butanol, CC(C)(C)O; broken C-C in CC(C)(C)c1ccc(CO)[nH]1 449.3, O-O in hydrogen peroxide, OO 209.5; formed C-O in OCc1ccc(O)[nH]1 483.8, C-O in tert-butanol, CC(C)(C)O 402.1; ΔH 658.8 - 885.9 = -227.1 kJ/mol

CC(C)(C)c1ccc(O)[nH]1 + hydrogen fluoride, F → Oc1ccc(F)[nH]1 + isobutane, CC(C)C; broken C-C in CC(C)(C)c1ccc(O)[nH]1 450.9, F-H in hydrogen fluoride, F 570.3; formed C-F in Oc1ccc(F)[nH]1 537.8, C-H in isobutane, CC(C)C 404.9; ΔH 1021.2 - 942.7 = 78.5 kJ/mol